**Conformers of O=CC(=O)c1cc(Cl)nc(NC(=O)[C@@H]2CC[C@@H]3CCCC[C@@H]3C2)c1 (computed, isolated molecules, atoms numbered as in the SMILES, hydrogens last, ±0.4 kJ/mol)**

conformer: shape, relative energy (kJ/mol)
1: O1-C2-C3-O4 156°; C2-C3-C5-C6 159°; N9-C10-N11-C12 174°; C10-N11-C12-O13 1°; N11-C12-C14-C15 26°, 0.00
2: O1-C2-C3-O4 158°; C2-C3-C5-C6 159°; N9-C10-N11-C12 172°; C10-N11-C12-O13 5°; N11-C12-C14-C15 -144°, 4.57
3: O1-C2-C3-O4 170°; C2-C3-C5-C6 -15°; N9-C10-N11-C12 173°; C10-N11-C12-O13 4°; N11-C12-C14-C15 -148°, 5.14
4: O1-C2-C3-O4 -167°; C2-C3-C5-C6 19°; N9-C10-N11-C12 -174°; C10-N11-C12-O13 0°; N11-C12-C14-C15 -134°, 5.27
5: O1-C2-C3-O4 155°; C2-C3-C5-C6 159°; N9-C10-N11-C12 171°; C10-N11-C12-O13 2°; N11-C12-C14-C15 68°, 9.17